**Bond lengths and angles (computed, isolated molecules, atoms numbered as in the SMILES, hydrogens last)**

COc1ccc(C(=N)CNC(C)=O)cc1

bond	length (Å)
C1-O2	1.417
O2-C3	1.354
C3:C4	1.398
C4:C5	1.380
C5:C6	1.402
C6-C7	1.483
C7=N8	1.277
C7-C9	1.508
C9-N10	1.435
N10-C11	1.351
C11-C12	1.508
C11=O13	1.222
C6:C14	1.392
C14:C15	1.393
C15:C3	1.391

angle	value (degrees)
C1-O2-C3	117.1
O2-C3-C4	115.7
O2-C3-C15	124.6
C4-C3-C15	119.7
C3-C4-C5	120.1
C4-C5-C6	121.2
C5-C6-C7	120.6
C5-C6-C14	117.9
C7-C6-C14	121.5
C6-C7-N8	125.1
C6-C7-C9	117.1
N8-C7-C9	117.8
C7-C9-N10	110.4
C9-N10-C11	120.8

C=CCCOC(=O)Cc1ccc(N)cc1

bond	length (Å)
C1=C2	1.331
C2-C3	1.497
C3-C4	1.520
C4-O5	1.437
O5-C6	1.346
C6=O7	1.204
C6-C8	1.510
C8-C9	1.509
C9:C10	1.393
C10:C11	1.388
C11:C12	1.396
C12-N13	1.398
C12:C14	1.396
C14:C15	1.388
C15:C9	1.392

angle	value (degrees)
C1-C2-C3	123.9
C2-C3-C4	112.8
C3-C4-O5	109.9
C4-O5-C6	116.7
O5-C6-O7	124.5
O5-C6-C8	110.5
O7-C6-C8	124.9
C6-C8-C9	109.8
C8-C9-C10	120.5
C8-C9-C15	121.2
C10-C9-C15	118.2
C9-C10-C11	121.1
C10-C11-C12	120.5
C11-C12-N13	120.7